Computed reaction enthalpies from bond strengths (isolated molecules, 298.15 K, bond dissociation enthalpies in kJ/mol, ±3 kJ/mol)

C=CCC(=O)OCCc1ccccc1 + Cl -> ClCCc1ccccc1 + C=CCC(=O)O
Broken: C-O in C=CCC(=O)OCCc1ccccc1 379.1, Cl-H in Cl 431.1
Formed: C-Cl in ClCCc1ccccc1 357.8, O-H in C=CCC(=O)O 459.4
ΔH = 810.2 - 817.2 = -7.0 kJ/mol